# Calculated effects of one substituent (gas phase, 298.15 K, machine-learned potential, ±0.5 kcal/mol)

## Bond dissociation enthalpy

substituent: molecule; product; bond dissociation enthalpy (kcal/mol)
- phenyl: O=C(O)Cc1cc(-c2ccccc2)n[nH]1; O=C(O)Cc1[c]c(-c2ccccc2)n[nH]1 + [H]; 119.8
- acetamido: CC(=O)Nc1cc(CC(=O)O)[nH]n1; CC(=O)Nc1[c]c(CC(=O)O)[nH]n1 + [H]; 121.7
- 4-pyridyl: O=C(O)Cc1cc(-c2ccncc2)n[nH]1; O=C(O)Cc1[c]c(-c2ccncc2)n[nH]1 + [H]; 120.1
- 2-furyl: O=C(O)Cc1cc(-c2ccco2)n[nH]1; O=C(O)Cc1[c]c(-c2ccco2)n[nH]1 + [H]; 121.2
- fluoro: O=C(O)Cc1cc(F)n[nH]1; O=C(O)Cc1[c]c(F)n[nH]1 + [H]; 122.0
- methoxycarbonyl: COC(=O)c1cc(CC(=O)O)[nH]n1; COC(=O)c1[c]c(CC(=O)O)[nH]n1 + [H]; 121.8
- H: O=C(O)Cc1ccn[nH]1; O=C(O)Cc1[c]cn[nH]1 + [H]; 120.4
- dimethylphosphino: CP(C)c1cc(CC(=O)O)[nH]n1; CP(C)c1[c]c(CC(=O)O)[nH]n1 + [H]; 120.5

## Deprotonation enthalpy

substituent: molecule; product; deprotonation enthalpy (kcal/mol)
- methylsulfonyl: CC(C)(F)CS(C)(=O)=O; CC(C)(F)[CH-]S(C)(=O)=O; 357.3
- acetyl: CC(=O)CC(C)(C)F; CC(=O)[CH-]C(C)(C)F; 359.6
- cyano: CC(C)(F)CC#N; CC(C)(F)[CH-]C#N; 362.2
- carboxy: CC(C)(F)CC(=O)O; CC(C)(F)[CH-]C(=O)O; 362.3
- nitro: CC(C)(F)C[N+](=O)[O-]; CC(C)(F)[CH-][N+](=O)[O-]; 349.8
- carbamoyl: CC(C)(F)CC(N)=O; CC(C)(F)[CH-]C(N)=O; 369.2
- methoxycarbonyl: COC(=O)CC(C)(C)F; COC(=O)[CH-]C(C)(C)F; 365.3
- formyl: CC(C)(F)CC=O; CC(C)(F)[CH-]C=O; 357.0